**Electron affinities of radicals, computed (isolated molecules, 298.15 K, ±0.6 kcal/mol)**

radical	anion	electron affinity (kcal/mol)
[CH2]C(=O)OC=COCC(=C)c1ccncc1	C=C(COC=COC([CH2-])=O)c1ccncc1	55.3
[CH2]C(=O)C(=C)COC=COC(F)(F)F	C=C(COC=COC(F)(F)F)C([CH2-])=O	56.9
C=C([CH]C(=O)O)COC=COC(F)(F)F	C=C([CH-]C(=O)O)COC=COC(F)(F)F	51.1
C=C(COC=COC(F)(F)F)CC([O])=O	C=C(COC=COC(F)(F)F)CC(=O)[O-]	92.2
C=C(COC=COc1ccccc1)B([O])O	C=C(COC=COc1ccccc1)B([O-])O	79.4